**Enthalpies of homolysis of C[Si](C)(C)OC=Cc1cccs1, computed (isolated molecules, 298.15 K, ±0.5 kcal/mol)**

bond: radicals formed; enthalpy of homolysis (kcal/mol)
O-Si: C[Si](C)C + [O]C=Cc1cccs1; 89.4
C-Si: methyl radical ([CH3]) + C[Si](C)OC=Cc1cccs1; 95.8
C-H: [CH2][Si](C)(C)OC=Cc1cccs1 + hydrogen atom ([H]); 102.3
C-H: C[Si](C)(C)OC=[C]c1cccs1 + hydrogen atom ([H]); 106.9
C-H: C[Si](C)(C)O[C]=Cc1cccs1 + hydrogen atom ([H]); 108.1
C-O: C[Si](C)(C)[O] + [CH]=Cc1cccs1; 112.7
C-H: C[Si](C)(C)OC=Cc1c[c]cs1 + hydrogen atom ([H]); 115.3
C-H: C[Si](C)(C)OC=Cc1[c]ccs1 + hydrogen atom ([H]); 115.5
C-H: C[Si](C)(C)OC=Cc1cc[c]s1 + hydrogen atom ([H]); 117.3
C-C: [CH]=CO[Si](C)(C)C + [c]1cccs1; 125.0